## Geometry (calculated, isolated molecules, Å, at the energy minimum)

### CN(C)c1ccc(CCl)s1, C7H10ClNS

Rotational constants (GHz): 2.404, 0.500, 0.447

20
CN(C)c1ccc(CCl)s1
C 1.208 -1.731 0.225
N -1.151 1.301 0.326
H 2.337 -2.845 1.671
S 0.913 -0.276 1.113
H -2.701 0.915 -1.017
C -0.571 -0.760 -0.931
H -1.319 -0.681 -1.702
C 0.347 -1.840 -0.826
Cl 3.932 -2.021 0.169
H -0.043 2.031 1.941
H -2.595 2.575 -0.435
C -0.474 2.388 1.008
H 2.185 -3.596 0.072
H -1.445 1.993 -1.660
H -1.205 3.157 1.249
H 0.376 -2.671 -1.516
C -2.012 1.718 -0.762
C -0.400 0.169 0.068
C 2.296 -2.656 0.603
H 0.324 2.831 0.401

### O=C[C@@H](O)[C@@H](O)Oc1ccccc1, C9H10O4

Rotational constants (GHz): 1.735, 0.457, 0.385

23
O=C[C@@H](O)[C@@H](O)Oc1ccccc1
H 1.501 -2.496 2.667
H -2.464 -0.981 3.214
C -1.535 -1.004 2.663
C 0.856 -1.052 1.229
C 0.686 -1.859 2.352
O -0.145 0.586 -0.277
H -0.620 -2.472 3.941
H -2.179 0.453 1.208
H -1.360 -0.110 -2.844
C -1.004 0.925 -2.739
O -1.751 1.867 -2.828
O 2.124 0.800 -0.777
H 1.799 -1.043 0.706
H 0.973 -0.711 -1.406
C -1.385 -0.199 1.544
C 0.887 0.360 -1.214
H 1.036 0.706 -3.318
H 2.114 1.762 -0.867
C -0.501 -1.844 3.071
C 0.471 1.120 -2.477
C -0.192 -0.231 0.826
H -0.081 2.943 -2.341
O 0.769 2.480 -2.334

### CN(/C=C\OC(F)(F)F)C[N+](=O)[O-], C5H7F3N2O3

Rotational constants (GHz): 1.277, 0.582, 0.469

20
CN(/C=C\OC(F)(F)F)C[N+](=O)[O-]
F 1.235 -1.583 -2.326
F -0.507 -2.807 -2.575
C -1.128 0.644 -0.504
H 0.545 2.723 0.476
C 0.337 -2.307 -1.668
C -0.371 2.397 0.970
N 1.544 -0.137 1.034
F 0.947 -3.306 -1.065
O 1.947 0.550 0.112
C -1.018 -0.487 -1.201
H -0.284 2.578 2.040
N -0.641 0.984 0.751
H -1.208 2.980 0.593
O -0.310 -1.590 -0.723
H -0.324 -0.930 1.499
H -1.730 1.417 -0.960
C 0.100 0.066 1.513
H 0.215 0.414 2.536
O 2.183 -0.981 1.637
H -1.532 -0.625 -2.138